**Calculated tautomeric equilibria (isolated molecules, 298.15 K, ±0.03 eV)**

tautomer A: tautomer B; ΔH (A to B) (eV); ΔG (A to B) (eV); B at equilibrium (%)
CSCNC(=O)C(N)[N+](=O)[O-]: CSCNC(O)C(=N)[N+](=O)[O-]; 1.128; 1.123; <1
CSCNC(=O)C(N)[N+](=O)[O-]: CSCNC(O)=C(N)[N+](=O)[O-]; 0.316; 0.347; <1
CSCNC(=O)C(N)[N+](=O)[O-]: CSCNC(=O)C(N)=[N+]([O-])O; 0.246; 0.237; <1
CSCNC(=O)C(N)[N+](=O)[O-]: CSCN=C(O)C(N)[N+](=O)[O-]; 0.505; 0.521; <1
CSCNC(=O)CN: CSCNC(O)=CN; 1.121; 1.122; <1
CSCNC(=O)CN: CSCNC(O)C=N; 1.021; 1.033; <1
CSCNC(=O)CN: CSCN=C(O)CN; 0.619; 0.625; <1
C[Si](C)(C)C(N)C(=O)NCOc1ccccc1: C[Si](C)(C)C(N)C(O)=NCOc1ccccc1; 0.649; 0.643; <1
C[Si](C)(C)C(N)C(=O)NCOc1ccccc1: C[Si](C)(C)C(N)=C(O)NCOc1ccccc1; 1.101; 1.069; <1
C[Si](C)(C)C(N)C(=O)NCOc1ccccc1: C[Si](C)(C)C(=N)C(O)NCOc1ccccc1; 1.102; 1.077; <1
C[Si](C)(C)CNC(=O)C(N)C(F)(F)F: C[Si](C)(C)CN=C(O)C(N)C(F)(F)F; 0.594; 0.608; <1
C[Si](C)(C)CNC(=O)C(N)C(F)(F)F: C[Si](C)(C)CNC(O)=C(N)C(F)(F)F; 0.904; 0.892; <1
C[Si](C)(C)CNC(=O)C(N)C(F)(F)F: C[Si](C)(C)CNC(O)C(=N)C(F)(F)F; 1.141; 1.153; <1
Cc1ccc(C(N)C(=O)NCP(C)C)cc1: C=c1ccc(=C(N)C(O)NCP(C)C)cc1; 1.855; 1.881; <1
Cc1ccc(C(N)C(=O)NCP(C)C)cc1: Cc1ccc(C(N)C(O)=NCP(C)C)cc1; 0.682; 0.707; <1
Cc1ccc(C(N)C(=O)NCP(C)C)cc1: Cc1ccc(C(N)=C(O)NCP(C)C)cc1; 1.007; 1.011; <1
Cc1ccc(C(N)C(=O)NCP(C)C)cc1: Cc1ccc(C(=N)C(O)NCP(C)C)cc1; 0.934; 0.944; <1
Cc1ccc(CNC(=O)C(C)N)cc1: CC(=N)C(O)NCc1ccc(C)cc1; 0.862; 0.857; <1
Cc1ccc(CNC(=O)C(C)N)cc1: CC(N)=C(O)NCc1ccc(C)cc1; 1.030; 1.031; <1
Cc1ccc(CNC(=O)C(C)N)cc1: C=C(N)C(O)NCc1ccc(C)cc1; 1.104; 1.124; <1
Cc1ccc(CNC(=O)C(C)N)cc1: Cc1ccc(CN=C(O)C(C)N)cc1; 0.599; 0.599; <1
Cc1ccc(CNC(=O)C(N)Br)cc1: Cc1ccc(CN=C(O)C(N)Br)cc1; 0.669; 0.678; <1
Cc1ccc(CNC(=O)C(N)Br)cc1: Cc1ccc(CNC(O)=C(N)Br)cc1; 1.046; 1.059; <1
Cc1ccc(CNC(=O)C(N)Br)cc1: Cc1ccc(CNC(O)C(=N)Br)cc1; 1.021; 1.024; <1
Cc1ccc(CNC(=O)C(N)C=O)cc1: Cc1ccc(CNC(O)C(=N)C=O)cc1; 1.071; 1.069; <1
Cc1ccc(CNC(=O)C(N)C=O)cc1: Cc1ccc(CN=C(O)C(=N)CO)cc1; 0.724; 0.714; <1
Cc1ccc(CNC(=O)C(N)C=O)cc1: Cc1ccc(CNC(O)=C(N)C=O)cc1; 0.213; 0.248; <1
Cc1ccc(CNC(=O)C(N)C=O)cc1: Cc1ccc(CN=C(O)C(N)C=O)cc1; 0.612; 0.618; <1